## Tautomers, calculated (gas phase, 298.15 K, ±0.5 kcal/mol)

tautomer A,tautomer B,ΔH (A to B) (kcal/mol),ΔG (A to B) (kcal/mol)
COc1ccnc(Cc2ccccc2)n1,COC1=NC(=Cc2ccccc2)NC=C1,17.0,16.8
COc1ccnc(Cc2ccccc2)n1,COC1=CC=NC(=Cc2ccccc2)N1,23.7,23.4
COc1ccnc(NC(C)=O)n1,C=C(O)N=c1nc(OC)cc[nH]1,30.8,31.3
COc1ccnc(NC(C)=O)n1,C=C(O)Nc1nccc(OC)n1,17.0,17.4
COc1ccnc(NC(C)=O)n1,COc1ccnc(=NC(C)=O)[nH]1,15.8,15.8
COc1ccnc(NC(C)=O)n1,COc1ccnc(N=C(C)O)n1,6.8,7.1
COc1ccnc(O)n1,COc1cc[nH]c(=O)n1,-0.4,-0.6
COc1ccnc(O)n1,COc1ccnc(=O)[nH]1,7.9,7.6